## Calculated conformers (gas phase, atoms numbered as in the SMILES, hydrogens last, machine-learned potential, ±0.004 eV)

### NS(=O)(=O)C#Cc1nnns1

| conformer | shape | energy above the lowest (eV) |
| --- | --- | --- |
| 1 | H12-N1-S2-O3 -44° | 0.000 |
| 2 | H12-N1-S2-O3 136° | 0.025 |

13
NS(=O)(=O)C#Cc1nnns1 conformer 1, 0.000 eV
N -0.351 -2.366 1.876
S -0.091 -0.819 2.252
O 1.201 -0.735 2.825
O -1.259 -0.338 2.892
C 0.002 0.001 0.738
C 0.073 0.557 -0.333
C 0.168 1.241 -1.567
N 0.054 0.648 -2.738
N 0.191 1.542 -3.741
N 0.399 2.756 -3.391
S 0.446 2.909 -1.726
H 0.426 -2.834 1.434
H -1.258 -2.561 1.480

13
NS(=O)(=O)C#Cc1nnns1 conformer 2, 0.025 eV
N -0.259 1.888 -2.273
S -1.194 1.702 -0.968
O -2.449 1.183 -1.380
O -1.065 2.857 -0.154
C -0.406 0.431 -0.124
C 0.103 -0.460 0.513
C 0.661 -1.499 1.293
N 1.759 -2.152 0.971
N 2.050 -3.086 1.902
N 1.243 -3.168 2.892
S 0.001 -2.056 2.757
H 0.248 2.758 -2.295
H -0.693 1.601 -3.136

### CC#C[C@H](F)C[S@@](C)=O

| conformer | shape | energy above the lowest (eV) |
| --- | --- | --- |
| 1 | C3-C4-C6-S7 -160°; C4-C6-S7-C8 -70° | 0.000 |
| 2 | C3-C4-C6-S7 -65°; C4-C6-S7-C8 -172° | 0.020 |
| 3 | C3-C4-C6-S7 51°; C4-C6-S7-C8 77° | 0.060 |
| 4 | C3-C4-C6-S7 -69°; C4-C6-S7-C8 95° | 0.095 |
| 5 | C3-C4-C6-S7 172°; C4-C6-S7-C8 56° | 0.096 |

18
CC#C[C@H](F)C[S@@](C)=O conformer 1, 0.000 eV
C -1.640 3.223 1.744
C -0.903 2.072 1.236
C -0.284 1.123 0.824
C 0.421 -0.049 0.317
F 1.578 0.359 -0.349
C -0.445 -0.840 -0.646
S 0.109 -2.555 -0.876
C 1.628 -2.253 -1.783
O 0.503 -3.034 0.473
H -0.960 4.047 1.952
H -2.377 3.561 1.019
H -2.157 2.967 2.666
H 0.737 -0.700 1.134
H -0.517 -0.341 -1.612
H -1.444 -0.940 -0.223
H 2.033 -3.234 -2.016
H 1.400 -1.714 -2.700
H 2.317 -1.690 -1.161

18
CC#C[C@H](F)C[S@@](C)=O conformer 2, 0.020 eV
C 3.209 1.101 -1.402
C 1.942 1.200 -0.686
C 0.894 1.292 -0.099
C -0.396 1.353 0.579
F -0.291 2.124 1.733
C -0.897 -0.018 1.001
S -1.233 -1.022 -0.466
C -1.990 -2.380 0.433
O -2.321 -0.325 -1.192
H 3.176 0.276 -2.112
H 4.028 0.923 -0.709
H 3.413 2.017 -1.951
H -1.137 1.830 -0.061
H -1.834 0.091 1.547
H -0.149 -0.526 1.610
H -1.253 -2.834 1.094
H -2.316 -3.102 -0.311
H -2.844 -2.002 0.991

18
CC#C[C@H](F)C[S@@](C)=O conformer 3, 0.060 eV
C 1.311 -3.292 -0.410
C 0.638 -2.036 -0.718
C 0.090 -0.992 -0.967
C -0.610 0.258 -1.245
F 0.300 1.220 -1.685
C -1.373 0.797 -0.049
S -0.441 0.952 1.503
C 0.466 2.444 1.093
O -1.459 1.346 2.508
H 0.682 -4.137 -0.680
H 1.538 -3.355 0.652
H 2.243 -3.368 -0.967
H -1.313 0.111 -2.066
H -2.167 0.097 0.210
H -1.818 1.767 -0.274
H 1.137 2.247 0.261
H 1.025 2.711 1.986
H -0.248 3.228 0.849

18
CC#C[C@H](F)C[S@@](C)=O conformer 4, 0.095 eV
C 2.885 -1.156 -0.714
C 1.918 -0.157 -0.274
C 1.124 0.671 0.097
C 0.157 1.675 0.532
F 0.640 2.315 1.669
C -1.208 1.108 0.882
S -2.122 0.485 -0.564
C -1.642 -1.237 -0.416
O -3.555 0.554 -0.196
H 2.381 -1.987 -1.205
H 3.438 -1.548 0.137
H 3.594 -0.722 -1.416
H 0.052 2.440 -0.239
H -1.135 0.335 1.646
H -1.841 1.917 1.243
H -2.108 -1.766 -1.243
H -2.021 -1.611 0.533
H -0.558 -1.313 -0.471

### OB(O)C/C=C/c1ccco1

| conformer | shape | energy above the lowest (eV) |
| --- | --- | --- |
| 1 | H12-O1-B2-O3 180°; O1-B2-O3-H13 1°; O1-B2-C4-C5 20°; B2-C4-C5-C6 -97°; C5-C6-C7-C8 178° | 0.000 |
| 2 | H12-O1-B2-O3 -180°; O1-B2-O3-H13 -179°; O1-B2-C4-C5 20°; B2-C4-C5-C6 -98°; C5-C6-C7-C8 179° | 0.095 |
| 3 | H12-O1-B2-O3 -180°; O1-B2-O3-H13 -180°; O1-B2-C4-C5 -158°; B2-C4-C5-C6 -101°; C5-C6-C7-C8 -14° | 0.156 |
| 4 | H12-O1-B2-O3 1°; O1-B2-O3-H13 1°; O1-B2-C4-C5 30°; B2-C4-C5-C6 122°; C5-C6-C7-C8 180° | 0.190 |
| 5 | H12-O1-B2-O3 -2°; O1-B2-O3-H13 0°; O1-B2-C4-C5 -63°; B2-C4-C5-C6 -116°; C5-C6-C7-C8 180° | 0.193 |